**Enthalpies of homolysis (computed, gas phase, 298.15 K, ±2 kJ/mol)**

CCC1CC(C(C)C)CO1:

bond	radicals formed	enthalpy of homolysis (kJ/mol)
C-C	ethyl radical, [CH2]C + CC(C)C1C[CH]OC1	355.7
C-C	CCC1C[CH]CO1 + isopropyl radical, C[CH]C	358.6
C-C	C[CH]C1COC(CC)C1 + methyl radical, [CH3]	369.8
C-C	methyl radical, [CH3] + [CH2]C1CC(C(C)C)CO1	378.9
C-H	CC[C]1CC(C(C)C)CO1 + hydrogen atom, [H]	388.3
C-H	CCC1CC(C(C)C)[CH]O1 + hydrogen atom, [H]	389.6
C-H	CCC1C[C](C(C)C)CO1 + hydrogen atom, [H]	405.4
C-H	CCC1CC([C](C)C)CO1 + hydrogen atom, [H]	408.5
C-H	CCC1[CH]C(C(C)C)CO1 + hydrogen atom, [H]	411.6
C-H	C[CH]C1CC(C(C)C)CO1 + hydrogen atom, [H]	417.1
C-H	[CH2]CC1CC(C(C)C)CO1 + hydrogen atom, [H]	424.6
C-H	[CH2]C(C)C1COC(CC)C1 + hydrogen atom, [H]	426.4

CCC1CC(C(N)=O)CO1:

bond	radicals formed	enthalpy of homolysis (kJ/mol)
C-C	CCC1C[CH]CO1 + N[C]=O	361.2
C-C	ethyl radical, [CH2]C + NC(=O)C1C[CH]OC1	361.3
C-C	methyl radical, [CH3] + [CH2]C1CC(C(N)=O)CO1	381.4
C-H	CCC1C[C](C(N)=O)CO1 + hydrogen atom, [H]	387.7
C-H	CC[C]1CC(C(N)=O)CO1 + hydrogen atom, [H]	393.6
C-H	CCC1CC(C(N)=O)[CH]O1 + hydrogen atom, [H]	395.6
C-H	CCC1[CH]C(C(N)=O)CO1 + hydrogen atom, [H]	411.3
C-H	C[CH]C1CC(C(N)=O)CO1 + hydrogen atom, [H]	418.2
C-N	CCC1CC([C]=O)CO1 + amino radical, [NH2]	419.5
C-H	[CH2]CC1CC(C(N)=O)CO1 + hydrogen atom, [H]	425.8
N-H	CCC1CC(C([NH])=O)CO1 + hydrogen atom, [H]	473.9

CCC1CC(C)CO1:

bond	radicals formed	enthalpy of homolysis (kJ/mol)
C-C	ethyl radical, [CH2]C + CC1C[CH]OC1	355.9
C-C	CCC1C[CH]CO1 + methyl radical, [CH3]	366.5
C-C	methyl radical, [CH3] + [CH2]C1CC(C)CO1	378.9
C-H	CC[C]1CC(C)CO1 + hydrogen atom, [H]	388.8
C-H	CCC1CC(C)[CH]O1 + hydrogen atom, [H]	390.1
C-H	CCC1C[C](C)CO1 + hydrogen atom, [H]	402.1
C-H	CCC1[CH]C(C)CO1 + hydrogen atom, [H]	412.9
C-H	C[CH]C1CC(C)CO1 + hydrogen atom, [H]	417.0
C-H	[CH2]C1COC(CC)C1 + hydrogen atom, [H]	424.2
C-H	[CH2]CC1CC(C)CO1 + hydrogen atom, [H]	424.7

CCC1CC(Cl)CO1:

bond	radicals formed	enthalpy of homolysis (kJ/mol)
C-Cl	CCC1C[CH]CO1 + chlorine atom, [Cl]	347.2
C-C	ethyl radical, [CH2]C + ClC1C[CH]OC1	359.5
C-H	CCC1CC(Cl)[CH]O1 + hydrogen atom, [H]	376.9
C-C	methyl radical, [CH3] + [CH2]C1CC(Cl)CO1	379.4
C-H	CC[C]1CC(Cl)CO1 + hydrogen atom, [H]	392.1
C-H	CCC1C[C](Cl)CO1 + hydrogen atom, [H]	403.4
C-H	CCC1[CH]C(Cl)CO1 + hydrogen atom, [H]	408.3
C-H	C[CH]C1CC(Cl)CO1 + hydrogen atom, [H]	417.7
C-H	[CH2]CC1CC(Cl)CO1 + hydrogen atom, [H]	424.9

CCC1CC(NC(C)=O)CO1:

bond	radicals formed	enthalpy of homolysis (kJ/mol)
C-C	ethyl radical, [CH2]C + CC(=O)NC1C[CH]OC1	358.8
C-C	CCC1CC(N[C]=O)CO1 + methyl radical, [CH3]	369.8
C-C	methyl radical, [CH3] + [CH2]C1CC(NC(C)=O)CO1	382.2
C-H	CC[C]1CC(NC(C)=O)CO1 + hydrogen atom, [H]	388.1
C-H	CCC1CC(NC(C)=O)[CH]O1 + hydrogen atom, [H]	391.0
C-H	CCC1C[C](NC(C)=O)CO1 + hydrogen atom, [H]	393.5
C-N	CCC1C[CH]CO1 + CC([NH])=O	396.8
C-N	CCC1CC([NH])CO1 + acetyl radical, C[C]=O	403.0
C-H	[CH2]C(=O)NC1COC(CC)C1 + hydrogen atom, [H]	412.2
C-H	CCC1[CH]C(NC(C)=O)CO1 + hydrogen atom, [H]	414.2
C-H	C[CH]C1CC(NC(C)=O)CO1 + hydrogen atom, [H]	418.0
C-H	[CH2]CC1CC(NC(C)=O)CO1 + hydrogen atom, [H]	425.4
N-H	CCC1CC([N]C(C)=O)CO1 + hydrogen atom, [H]	448.5

CCC1CC(OC(C)=O)CO1:

bond	radicals formed	enthalpy of homolysis (kJ/mol)
C-C	ethyl radical, [CH2]C + CC(=O)OC1C[CH]OC1	360.1
C-O	CCC1C[CH]CO1 + CC([O])=O	371.7
C-C	methyl radical, [CH3] + [CH2]C1CC(OC(C)=O)CO1	379.9
C-H	CCC1CC(OC(C)=O)[CH]O1 + hydrogen atom, [H]	387.3
C-H	CC[C]1CC(OC(C)=O)CO1 + hydrogen atom, [H]	392.9
C-C	CCC1CC(O[C]=O)CO1 + methyl radical, [CH3]	395.1
C-H	[CH2]C(=O)OC1COC(CC)C1 + hydrogen atom, [H]	413.5
C-H	CCC1C[C](OC(C)=O)CO1 + hydrogen atom, [H]	416.8
C-H	CCC1[CH]C(OC(C)=O)CO1 + hydrogen atom, [H]	417.7
C-H	C[CH]C1CC(OC(C)=O)CO1 + hydrogen atom, [H]	418.9
C-O	CCC1CC([O])CO1 + acetyl radical, C[C]=O	419.8
C-H	[CH2]CC1CC(OC(C)=O)CO1 + hydrogen atom, [H]	426.9